Proton affinities, calculated (gas phase, 298.15 K, machine-learned potential, ±1.9 kJ/mol)

3-dihydroxyborylpyridine (OB(O)c1cccnc1)

ion formed: atom, proton affinity (kJ/mol)
OB(O)c1ccc[nH+]c1: N, 951
OB([OH2+])c1cccnc1: O, 745

CCCOC(C)=S

CCCOC(C)=[SH+]: S, 863
CCC[OH+]C(C)=S: O, 754

COC(O)CC(C)=O

COC(O)CC(C)=[OH+]: O, 865
C[OH+]C(O)CC(C)=O: O, 862

NCc1cnc(S)nc1

NCc1cnc(S)[nH+]c1: N, 919
[NH3+]Cc1cnc(S)nc1: N, 886
NCc1cnc([SH2+])nc1: S, 786

NC(=O)O

NC(O)=[OH+]: O, 814

O=[N+]([O-])OCCS

O=[N+]([O-])OCC[SH2+]: S, 763

C=COC(Br)C=C

C=C[OH+]C(Br)C=C: O, 754

CC(C)C1COC(O)C1

CC(C)C1C[OH+]C(O)C1: O, 835